**Bond strengths, calculated (gas phase, 298.15 K, some bonds left out, from a machine-learned potential, ±0.5 kcal/mol)**

**CC(=O)OC(=O)CN**

bond: radicals formed, bond dissociation enthalpy (kcal/mol)
C-C: [CH3] (methyl radical) + NCC(=O)O[C]=O, 90.7
C-O: CC([O])=O + NC[C]=O, 88.6
C-C: CC(=O)O[C]=O + [CH2]N, 82.7
C-N: [CH2]C(=O)OC(C)=O + [NH2] (amino radical), 81.5
C-H: [CH2]C(=O)OC(=O)CN + [H] (hydrogen atom), 98.4
C-H: CC(=O)OC(=O)[CH]N + [H] (hydrogen atom), 78.4
N-H: CC(=O)OC(=O)C[NH] + [H] (hydrogen atom), 101.2

**CC(=O)OC(=O)CP(C)C**

C-C: [CH3] (methyl radical) + CP(C)CC(=O)O[C]=O, 91.2
C-O: C[C]=O (acetyl radical) + CP(C)CC([O])=O, 89.8
C-O: CC([O])=O + CP(C)C[C]=O, 90.0
C-C: CC(=O)O[C]=O + [CH2]P(C)C, 86.8
C-P: [CH2]C(=O)OC(C)=O + C[P]C, 70.8
C-P: C[P]CC(=O)OC(C)=O + [CH3] (methyl radical), 76.0
C-H: [CH2]C(=O)OC(=O)CP(C)C + [H] (hydrogen atom), 98.1
C-H: CC(=O)OC(=O)[CH]P(C)C + [H] (hydrogen atom), 90.5
C-H: [CH2]P(C)CC(=O)OC(C)=O + [H] (hydrogen atom), 99.1

**CC(=O)OC(=O)CS**

C-C: [CH3] (methyl radical) + O=[C]OC(=O)CS, 92.3
C-O: C[C]=O (acetyl radical) + [O]C(=O)CS, 90.5
C-O: CC([O])=O + O=[C]CS, 89.2
C-C: CC(=O)O[C]=O + [CH2]S, 82.2
C-S: [CH2]C(=O)OC(C)=O + [SH] (sulfanyl radical), 69.0
C-H: [CH2]C(=O)OC(=O)CS + [H] (hydrogen atom), 99.2
C-H: CC(=O)OC(=O)[CH]S + [H] (hydrogen atom), 84.1
S-H: CC(=O)OC(=O)C[S] + [H] (hydrogen atom), 87.5